Computed positions (Å), relaxed positions (Å), forces (meV/Å, ±9) and work on the way back, half of force times distance (meV), distorted molecules. Atoms in the order of the SMILES, hydrogens last

N#C/C=C/C=C/C=C\c1ccc(N)cc1

27
positions, relaxed positions, forces, work
N 1.886 5.282 3.962 1.841 5.290 3.956 -2974 6340 5735 75
C 2.262 4.532 3.259 2.241 4.469 3.241 2520 -6432 -5559 226
C 2.694 3.500 2.398 2.746 3.469 2.361 3717 -1316 -2021 154
C 1.985 2.498 1.835 1.956 2.507 1.845 -1155 -741 275 15
C 2.445 1.394 0.914 2.427 1.488 0.947 331 4350 2787 247
C 1.628 0.512 0.420 1.611 0.544 0.427 -3328 -281 468 25
C 2.075 -0.461 -0.462 2.068 -0.510 -0.445 -1344 -2479 -1232 55
C 1.310 -1.411 -1.061 1.292 -1.422 -1.070 -796 -768 -669 14
C -0.216 -1.518 -1.144 -0.171 -1.475 -1.106 3327 6535 344 222
C -1.034 -0.279 -1.192 -0.976 -0.332 -1.177 2512 -3836 -120 174
C -2.354 -0.376 -1.272 -2.358 -0.425 -1.209 -1577 -3829 216 104
C -3.042 -1.698 -1.239 -2.990 -1.671 -1.173 7010 1165 534 216
N -4.336 -1.765 -1.235 -4.376 -1.767 -1.255 -5331 -1451 1023 98
C -2.159 -2.838 -1.146 -2.195 -2.820 -1.136 -3522 1531 -412 75
C -0.793 -2.670 -1.114 -0.814 -2.718 -1.113 -469 -5953 107 148
H 3.839 3.463 2.097 3.799 3.518 2.121 -2315 548 881 72
H 0.929 2.461 2.136 0.906 2.494 2.111 260 -140 -353 -1
H 3.451 1.494 0.618 3.479 1.495 0.680 1119 -287 -403 3
H 0.538 0.502 0.730 0.563 0.555 0.707 1424 71 -367 24
H 3.104 -0.626 -0.551 3.142 -0.598 -0.564 1496 125 -135 31
H 1.883 -2.238 -1.562 1.799 -2.220 -1.599 -788 828 409 33
H -0.481 0.593 -1.216 -0.514 0.643 -1.246 552 1880 -74 39
H -2.934 0.456 -1.274 -2.957 0.474 -1.278 -1734 2395 -171 42
H -4.896 -0.960 -0.909 -4.873 -0.956 -0.928 800 -829 -445 12
H -4.725 -2.677 -0.872 -4.762 -2.616 -0.877 505 1647 -764 43
H -2.712 -3.774 -1.135 -2.665 -3.794 -1.133 688 -236 110 19
H -0.143 -3.599 -1.031 -0.218 -3.621 -1.083 -931 1162 -167 26

Sum of the work: 2191 meV. Energy above the relaxed shape: 2177 meV

OOc1ccco1

11
positions, relaxed positions, forces, work
O -1.350 -1.556 -1.738 -1.350 -1.556 -1.738 105 97 -38 0
O -1.463 -0.132 -1.318 -1.463 -0.132 -1.318 431 223 -126 0
C -0.487 0.104 -0.443 -0.487 0.104 -0.443 -9508 -5576 849 0
C 0.566 0.653 -0.290 0.679 0.787 -0.560 9818 9992 -16954 3513
C 1.263 0.771 0.745 1.263 0.771 0.745 2957 -558 8377 0
C 0.413 0.067 1.533 0.413 0.067 1.533 -638 -946 2145 0
O -0.673 -0.347 0.826 -0.673 -0.347 0.826 -1423 -1513 2752 0
H -2.062 -1.931 -1.205 -2.062 -1.931 -1.205 -31 17 41 0
H 1.056 1.236 -1.460 1.056 1.236 -1.460 -1445 -1679 3320 0
H 2.192 1.216 1.052 2.192 1.216 1.052 -121 51 -450 0
H 0.433 -0.215 2.568 0.433 -0.215 2.568 -143 -108 85 0

Sum of the work: 3513 meV. Energy above the relaxed shape: 3778 meV